**Proton affinities of O=C[SiH2]C[N+](=O)[O-] (calculated, gas phase, 298.15 K, from a machine-learned potential, ±1.8 kJ/mol)**

ion formed,atom,proton affinity (kJ/mol)
O=[N+]([O-])C[SiH2]C=[OH+],O,807